Conformers (computed, gas phase, atoms numbered as in the SMILES, hydrogens last, from a machine-learned potential, ±0.1 kcal/mol)

O=C(O)/C=C\OCCF:

conformer	shape	ΔE (kcal/mol)
1	O1-C2-O3-H10 0°; O1-C2-C4-C5 1°; C4-C5-O6-C7 -172°; C5-O6-C7-C8 84°; O6-C7-C8-F9 -71°	0.00
2	O1-C2-O3-H10 0°; O1-C2-C4-C5 180°; C4-C5-O6-C7 -173°; C5-O6-C7-C8 85°; O6-C7-C8-F9 -71°	0.44
3	O1-C2-O3-H10 -180°; O1-C2-C4-C5 180°; C4-C5-O6-C7 175°; C5-O6-C7-C8 -83°; O6-C7-C8-F9 70°	0.61
4	O1-C2-O3-H10 0°; O1-C2-C4-C5 3°; C4-C5-O6-C7 0°; C5-O6-C7-C8 -81°; O6-C7-C8-F9 -72°	1.05

O=C(O)/C=C/OCCO:

conformer	shape	ΔE (kcal/mol)
1	O1-C2-O3-H10 0°; O1-C2-C4-C5 -1°; C4-C5-O6-C7 0°; C5-O6-C7-C8 178°; O6-C7-C8-O9 -64°	0.00
2	O1-C2-O3-H10 0°; O1-C2-C4-C5 179°; C4-C5-O6-C7 0°; C5-O6-C7-C8 178°; O6-C7-C8-O9 -64°	0.35
3	O1-C2-O3-H10 0°; O1-C2-C4-C5 -1°; C4-C5-O6-C7 -1°; C5-O6-C7-C8 -83°; O6-C7-C8-O9 -62°	1.60
4	O1-C2-O3-H10 0°; O1-C2-C4-C5 0°; C4-C5-O6-C7 0°; C5-O6-C7-C8 -180°; O6-C7-C8-O9 -180°	1.88
5	O1-C2-O3-H10 0°; O1-C2-C4-C5 180°; C4-C5-O6-C7 0°; C5-O6-C7-C8 179°; O6-C7-C8-O9 -73°	2.28

O=C(O)/C=C\OCCO:

conformer	shape	ΔE (kcal/mol)
1	O1-C2-O3-H10 0°; O1-C2-C4-C5 -17°; C4-C5-O6-C7 138°; C5-O6-C7-C8 -80°; O6-C7-C8-O9 -57°; hydrogen bond O9-H···O1 2.03 Å	0.00
2	O1-C2-O3-H10 0°; O1-C2-C4-C5 -18°; C4-C5-O6-C7 141°; C5-O6-C7-C8 -124°; O6-C7-C8-O9 58°; hydrogen bond O9-H···O1 2.00 Å	0.58
3	O1-C2-O3-H10 0°; O1-C2-C4-C5 -3°; C4-C5-O6-C7 168°; C5-O6-C7-C8 -176°; O6-C7-C8-O9 60°	0.90
4	O1-C2-O3-H10 1°; O1-C2-C4-C5 -166°; C4-C5-O6-C7 -144°; C5-O6-C7-C8 79°; O6-C7-C8-O9 56°	1.45
5	O1-C2-O3-H10 1°; O1-C2-C4-C5 13°; C4-C5-O6-C7 5°; C5-O6-C7-C8 -105°; O6-C7-C8-O9 60°; hydrogen bond O9-H···O1 1.89 Å	2.23